# Calculated geometry and vibrations (gas phase, Å, at the energy minimum)

## CCc1n[nH]c([C@H](F)C(C)(C)C)n1, C9H16FN3

Frequencies (harmonic, cm-1): 27, 50, 69, 78, 164, 168, 213, 224, 253, 257, 267, 284, 298, 340, 359, 386, 422, 428, 496, 553, 589, 679, 708, 760, 794, 802, 835, 936, 958, 959, 970, 984, 1023, 1038, 1054, 1064, 1075, 1099, 1102, 1162, 1233, 1265, 1270, 1298, 1310, 1334, 1347, 1358, 1403, 1406, 1408, 1415, 1435, 1480, 1486, 1488, 1494, 1495, 1505, 1512, 1512, 1516, 1529, 1557, 1592, 3033, 3033, 3037, 3044, 3058, 3072, 3105, 3108, 3109, 3112, 3116, 3124, 3130, 3132, 3138, 3679
Zero-point energy: 6.795 eV
Entropy at 298.15 K (vibrations below 60 cm^-1 counted as 60): 487.8 J/(mol K)
Rotational constants (GHz): 1.478, 0.490, 0.417

29
C9H16FN3
H 0.2939 0.8973 3.8393
C -0.8683 1.6302 -1.3637
C 1.6406 -0.6807 3.2201
H -0.5088 -0.6216 3.4377
H -0.1299 2.1340 -1.9871
H -2.9483 -0.0904 -0.9171
N 0.7118 -0.8741 0.8992
C 1.6409 -0.3667 1.7657
H -0.5936 1.7673 -0.3172
H 1.7270 -1.7612 3.3414
F 1.2753 0.0014 -2.5297
N 2.1361 0.4397 -0.0918
H 0.2986 -1.5942 -1.7922
C 1.0606 -0.3420 -0.2550
H -1.4777 -1.0604 -3.4523
C -1.4272 -0.0072 -3.1710
H -1.8318 2.1134 -1.5240
H -2.4229 0.4201 -3.2882
H 2.6469 0.9467 -0.7912
H 0.3713 -0.4630 4.9614
H -0.7525 0.4996 -3.8577
N 2.5287 0.4360 1.2045
C 0.3713 -0.1870 3.9083
C -0.9712 0.1501 -1.7213
C -1.9666 -0.5494 -0.7980
H -1.6673 -0.4764 0.2450
H 2.5242 -0.2259 3.6639
H -2.0564 -1.6073 -1.0494
C 0.3954 -0.5282 -1.5799

## C=CCC[C@H](CN)CS, C7H15NS

Frequencies (harmonic, cm-1): 39, 62, 70, 100, 130, 192, 218, 221, 249, 271, 284, 343, 445, 458, 580, 654, 722, 775, 796, 842, 868, 931, 935, 946, 966, 995, 1019, 1048, 1065, 1085, 1117, 1174, 1195, 1218, 1242, 1279, 1294, 1322, 1330, 1333, 1355, 1390, 1402, 1423, 1459, 1470, 1488, 1503, 1514, 1662, 1694, 2699, 2988, 3009, 3015, 3020, 3059, 3073, 3085, 3092, 3131, 3137, 3146, 3236, 3516, 3600
Zero-point energy: 5.764 eV
Entropy at 298.15 K (vibrations below 60 cm^-1 counted as 60): 451.7 J/(mol K)
Rotational constants (GHz): 1.917, 0.616, 0.506

24
C7H15NS
C 0.1883 1.0768 0.0788
H -0.9047 -0.6697 -0.5727
H -0.8298 -2.5888 1.9784
H 0.4416 1.0093 -2.0505
H 0.8633 -3.8908 -0.2138
C 1.0739 1.0577 -1.1644
H -1.4185 2.2122 0.9274
H -2.3630 2.6536 -1.3758
N -1.8068 1.8414 -1.1498
C -0.0912 -2.6375 1.1842
H -2.4548 1.1069 -0.9001
H -0.3898 -4.7012 0.8755
H -0.4370 3.1023 -0.2341
S 2.0824 2.5492 -1.3926
C 0.1378 -3.8047 0.5845
C -0.9036 2.1378 -0.0373
H 1.0985 -0.9516 1.7041
H 1.7336 0.1938 -1.1727
H 1.3410 -1.5434 0.0670
C 0.5815 -1.3499 0.8258
H -1.2073 -0.2018 1.0920
C -0.4210 -0.3037 0.3366
H 0.8067 1.3409 0.9437
H 2.8787 2.3611 -0.3342

## CC(C)COc1cccc(Cc2ccccc2)c1, C17H20O

Frequencies (harmonic, cm-1): 3, 27, 40, 44, 51, 92, 145, 179, 193, 217, 240, 248, 256, 288, 320, 335, 403, 410, 431, 449, 468, 512, 559, 563, 600, 627, 629, 703, 712, 737, 782, 795, 838, 856, 860, 865, 894, 927, 934, 942, 948, 969, 984, 986, 988, 995, 1005, 1014, 1019, 1050, 1081, 1098, 1102, 1170, 1171, 1178, 1188, 1195, 1198, 1204, 1214, 1234, 1280, 1288, 1301, 1334, 1337, 1354, 1357, 1364, 1380, 1408, 1419, 1433, 1474, 1483, 1491, 1495, 1498, 1511, 1517, 1520, 1532, 1534, 1632, 1642, 1648, 1655, 2992, 3029, 3030, 3033, 3036, 3050, 3074, 3100, 3106, 3116, 3130, 3170, 3171, 3174, 3186, 3191, 3194, 3207, 3208, 3214
Zero-point energy: 8.894 eV
Entropy at 298.15 K (vibrations below 60 cm^-1 counted as 60): 553.0 J/(mol K)
Rotational constants (GHz): 0.459, 0.295, 0.196

38
C17H20O
C -0.9914 -1.7887 -2.5356
H 2.6212 3.1486 -0.3970
C -1.0117 2.2659 2.4608
C -2.2792 -2.1944 -2.2110
O 0.7029 2.0528 0.8274
C 1.0639 0.1503 -0.6387
H 0.7454 -3.6404 -0.3045
C 1.3690 1.4296 -0.1810
H 3.3867 -0.1080 -3.0938
H -0.0849 0.4267 1.8356
H 0.2577 -0.4162 -0.1979
H -1.1437 1.1570 0.6122
C 1.4993 -1.8168 -2.1756
H -0.8363 -1.0577 -3.3190
C -0.0298 2.4935 3.6016
C 2.4068 2.1557 -0.7653
H -0.4471 3.1770 4.3405
C -0.1030 -3.2345 -0.8409
H 2.2292 -2.4998 -1.7349
C -1.3924 -3.6447 -0.5112
H 0.9066 2.9100 3.2365
H -2.7579 2.2648 3.7358
H -3.0327 1.5210 2.1597
H -1.5413 -4.3696 0.2768
H -3.1234 -1.7863 -2.7490
C 1.7931 -0.4104 -1.6898
H 3.9249 2.1608 -2.2672
H 0.1896 1.5491 4.1040
C 2.8228 0.3188 -2.2747
C -2.4839 -3.1238 -1.1943
H 1.6585 -1.8472 -3.2552
C -2.3072 1.6426 2.9639
H -2.1176 0.6599 3.3999
C -0.4092 1.3760 1.3933
C 3.1259 1.5954 -1.8077
H -3.4856 -3.4403 -0.9411
H -1.2381 3.2262 1.9903
C 0.1129 -2.3028 -1.8530

## C=C[C@H](O)[C@H](O)Cc1ccc(N)cc1, C11H15NO2

Frequencies (harmonic, cm-1): 28, 52, 60, 96, 115, 156, 218, 247, 268, 305, 314, 318, 340, 354, 398, 404, 418, 456, 490, 524, 558, 637, 652, 660, 722, 738, 790, 831, 834, 849, 860, 931, 952, 957, 972, 990, 1029, 1035, 1057, 1067, 1100, 1115, 1143, 1152, 1198, 1200, 1232, 1247, 1288, 1304, 1308, 1325, 1342, 1352, 1361, 1394, 1396, 1442, 1472, 1474, 1494, 1560, 1633, 1658, 1676, 1690, 3001, 3036, 3052, 3102, 3138, 3163, 3167, 3172, 3180, 3185, 3233, 3565, 3667, 3804, 3845
Zero-point energy: 6.667 eV
Entropy at 298.15 K (vibrations below 60 cm^-1 counted as 60): 492.1 J/(mol K)
Rotational constants (GHz): 1.248, 0.378, 0.339

29
C11H15NO2
C -2.4798 -0.6857 -1.8362
C 1.5470 0.5325 1.3563
H 1.0498 4.7678 0.1689
H -1.6945 1.0255 0.5791
N 1.5960 4.1824 0.7788
H 0.0793 -1.6595 2.1676
H 3.0535 2.0573 1.4201
C 0.2093 0.2099 1.1242
C 1.1447 2.8606 0.8523
C 0.2440 -2.0918 0.1051
C -0.6504 1.2444 0.7617
H 0.0915 -0.6693 -1.4919
H -2.2415 -2.6403 -1.0930
C -0.2675 -1.2127 1.2350
C 2.0127 1.8325 1.2247
H -0.8875 3.3385 0.3549
C -0.2712 -1.6767 -1.2682
H 1.3374 -2.0227 0.0628
C -1.7622 -1.7129 -1.3828
C -0.1962 2.5510 0.6273
O 0.3187 -2.6251 -2.1673
H -0.0935 -2.5112 -3.0258
O -0.1441 -3.4235 0.3924
H -2.0039 0.2452 -2.1181
H -1.3575 -1.2482 1.2454
H 2.5783 4.2694 0.5778
H 0.1034 -3.9474 -0.3756
H 2.2394 -0.2467 1.6504
H -3.5552 -0.7432 -1.9261

## C=CO[C@]1(S(=O)(=O)CCl)CCC[C@H]2[C@H](C)[C@H](C)C[C@@]21CF, C15H24ClFO3S

Frequencies (harmonic, cm-1): 38, 46, 58, 74, 80, 106, 118, 133, 152, 168, 185, 196, 222, 227, 239, 258, 266, 278, 282, 290, 298, 322, 330, 338, 349, 366, 394, 417, 439, 472, 500, 523, 532, 555, 583, 609, 633, 701, 720, 748, 772, 803, 822, 836, 865, 868, 884, 894, 907, 915, 935, 963, 981, 988, 993, 1012, 1038, 1046, 1056, 1066, 1097, 1106, 1118, 1130, 1145, 1152, 1164, 1172, 1181, 1186, 1207, 1209, 1229, 1247, 1269, 1278, 1287, 1311, 1315, 1336, 1339, 1351, 1354, 1362, 1371, 1377, 1383, 1387, 1391, 1413, 1420, 1423, 1427, 1429, 1444, 1494, 1496, 1496, 1498, 1500, 1509, 1515, 1518, 1521, 1689, 3009, 3018, 3027, 3033, 3038, 3041, 3043, 3073, 3076, 3078, 3092, 3094, 3095, 3104, 3109, 3111, 3119, 3121, 3143, 3156, 3169, 3192, 3231, 3273
Zero-point energy: 10.327 eV
Entropy at 298.15 K (vibrations below 60 cm^-1 counted as 60): 629.7 J/(mol K)
Rotational constants (GHz): 0.358, 0.241, 0.222

45
C15H24ClFO3S
H 1.0967 0.8380 2.7495
H 1.2505 1.8633 -1.0403
H -1.8500 -2.1320 -2.4631
H -0.4745 -3.1110 -1.1310
H 2.4098 -1.3912 0.2258
C -2.1677 -1.2825 -1.8799
H -0.7407 -1.4773 2.8350
H -1.7707 1.8217 2.4617
C 2.1658 -0.3375 0.3167
H -0.5953 2.4052 3.6403
H 0.1961 4.0191 2.0480
H 2.4040 0.0016 1.3226
C 1.5082 0.2744 -3.2959
C -0.7422 -2.4721 0.9186
O -1.1748 -0.4838 -1.3641
H -1.1575 0.7408 3.7090
S 1.0504 -1.3011 -2.5818
O 0.1755 -1.9643 -3.5043
C -0.1592 -0.1093 1.2736
H 1.0160 -2.8111 -0.2853
H -1.1851 0.0783 0.9382
C -3.4380 -0.9324 -1.7150
F 3.0244 0.3466 -0.5416
C -0.1502 -1.4819 1.9173
C 0.0387 3.5108 1.0975
C 0.0004 -2.4401 -0.4159
H 0.4331 4.1515 0.3085
H 2.1062 -0.0193 -4.1565
H -1.0353 3.4151 0.9374
H -4.2122 -1.5241 -2.1753
C 0.0813 -1.0272 -1.0257
C 0.7273 2.1548 1.0573
Cl 0.1486 1.2525 -3.8306
H -3.7103 -0.0524 -1.1516
H -1.7937 -2.2261 0.7557
H -0.7077 -3.4909 1.3055
C 0.2487 1.1057 2.1131
C -0.8818 1.5493 3.0310
H 1.7953 2.3234 1.2117
C 0.5468 1.4717 -0.3114
O 2.2997 -1.9111 -2.2243
H 0.8671 -1.7753 2.1951
H -0.4610 1.6468 -0.6875
H 2.1151 0.8101 -2.5756
C 0.7019 -0.0266 -0.0123